# Conformers (computed, isolated molecules, atoms numbered as in the SMILES, hydrogens last, from a machine-learned potential, ±0.004 eV)

## O=CC(=O)CCC(=O)O

{"conformer": "1", "shape": "O1-C2-C3-O4 175°; C2-C3-C5-C6 -168°; C3-C5-C6-C7 67°; C5-C6-C7-O8 6°; C6-C7-O9-H15 -180°", "energy_above_the_lowest_ev": 0.000}
{"conformer": "2", "shape": "O1-C2-C3-O4 180°; C2-C3-C5-C6 178°; C3-C5-C6-C7 179°; C5-C6-C7-O8 0°; C6-C7-O9-H15 -180°", "energy_above_the_lowest_ev": 0.051}
{"conformer": "3", "shape": "O1-C2-C3-O4 178°; C2-C3-C5-C6 -178°; C3-C5-C6-C7 61°; C5-C6-C7-O8 -157°; C6-C7-O9-H15 179°", "energy_above_the_lowest_ev": 0.074}
{"conformer": "4", "shape": "O1-C2-C3-O4 179°; C2-C3-C5-C6 -178°; C3-C5-C6-C7 179°; C5-C6-C7-O8 -100°; C6-C7-O9-H15 -177°", "energy_above_the_lowest_ev": 0.100}

## O=CC(=O)CCCl

{"conformer": "1", "shape": "O1-C2-C3-O4 180°; C2-C3-C5-C6 179°; C3-C5-C6-Cl7 179°", "energy_above_the_lowest_ev": 0.000}
{"conformer": "2", "shape": "O1-C2-C3-O4 177°; C2-C3-C5-C6 -162°; C3-C5-C6-Cl7 71°", "energy_above_the_lowest_ev": 0.007}
{"conformer": "3", "shape": "O1-C2-C3-O4 -165°; C2-C3-C5-C6 56°; C3-C5-C6-Cl7 54°", "energy_above_the_lowest_ev": 0.027}
{"conformer": "4", "shape": "O1-C2-C3-O4 -176°; C2-C3-C5-C6 -78°; C3-C5-C6-Cl7 -179°", "energy_above_the_lowest_ev": 0.060}